Computed vibrations of CC[C@@H]1CCC[C@H](C=O)O1, C8H14O2 (gas phase, harmonic):

Frequencies (harmonic, cm-1): 38, 87, 123, 142, 161, 225, 239, 285, 360, 403, 456, 461, 481, 529, 634, 776, 825, 856, 881, 908, 929, 955, 999, 1024, 1059, 1076, 1105, 1128, 1147, 1172, 1178, 1210, 1238, 1284, 1307, 1311, 1329, 1335, 1370, 1380, 1391, 1393, 1410, 1418, 1429, 1477, 1484, 1489, 1502, 1505, 1517, 1786, 2949, 2952, 2955, 3025, 3032, 3039, 3042, 3043, 3079, 3087, 3092, 3110, 3114, 3135
Zero-point energy: 132.7 kcal/mol
Entropy at 298.15 K (vibrations below 60 cm^-1 counted as 60): 418.2 J/(mol K)
Rotational constants (GHz): 1.976, 0.924, 0.661